Calculated positions (Å), relaxed positions (Å), forces (eV/Å, ±0.009) and work on the way back, half of force times distance (eV), a distorted molecule. Atoms in the order of the SMILES, hydrogens last

## CC#CCN(C)/C=C\OC(F)(F)F

23
positions, relaxed positions, forces, work
C -2.546 -1.312 -1.292 -2.637 -1.481 -1.251 -6.381 -10.465 0.538 1.186
C -1.662 -0.410 -1.147 -1.725 -0.366 -1.013 5.049 6.217 2.323 0.133
C -0.984 0.458 -0.656 -0.975 0.551 -0.786 0.602 2.487 -0.787 0.170
C 0.208 1.593 -0.537 -0.006 1.610 -0.477 -27.254 10.579 8.210 3.252
N 1.152 1.049 -0.702 1.382 1.178 -0.579 27.908 -12.223 -3.510 2.205
C 1.756 0.979 -2.046 1.803 0.928 -1.948 3.531 -9.132 4.249 0.524
C 1.808 0.210 0.197 1.875 0.272 0.343 -5.906 0.257 3.544 0.069
C 1.393 -0.349 1.411 1.397 -0.159 1.514 -3.868 5.607 -3.886 0.325
O 0.085 0.383 2.021 0.182 0.281 2.048 5.795 -3.166 -1.418 0.423
C -0.595 -0.533 2.663 -0.538 -0.662 2.676 3.200 -3.314 -0.384 0.302
F 0.082 -1.143 3.841 0.105 -1.166 3.736 -1.511 1.614 -2.571 0.099
F -0.882 -1.656 1.880 -0.846 -1.694 1.890 -0.007 1.680 1.499 -0.025
F -1.578 0.128 3.001 -1.659 -0.106 3.097 -4.984 0.367 2.621 0.285
H -2.708 -2.166 -0.407 -2.633 -2.159 -0.399 1.143 2.106 -1.344 0.045
H -3.594 -1.124 -1.353 -3.653 -1.121 -1.398 -0.622 1.029 -0.730 0.036
H -2.252 -2.002 -2.072 -2.341 -2.040 -2.136 -0.430 -0.271 -0.734 0.048
H -0.155 2.432 -1.081 -0.133 2.440 -1.172 0.325 0.585 -1.137 0.058
H -0.114 1.916 0.577 -0.184 1.990 0.525 1.438 -0.224 -2.119 -0.004
H 1.231 0.081 -2.461 1.260 0.092 -2.402 0.679 0.890 -0.605 -0.003
H 2.992 0.712 -1.988 2.868 0.710 -1.965 -3.612 0.882 -0.085 0.222
H 1.606 1.786 -2.487 1.625 1.822 -2.543 -1.314 6.958 -4.175 0.230
H 2.750 -0.037 0.152 2.854 -0.114 0.092 4.935 -1.123 -1.883 0.356
H 2.086 -0.817 1.980 1.976 -0.808 2.151 1.283 -1.342 2.385 0.127

Sum of the work: 10.064 eV. Energy above the relaxed shape: 9.193 eV